## Conformers of C[S@](=O)C[C@H](O)[C@H](O)CCO (calculated, isolated molecules, atoms numbered as in the SMILES, hydrogens last, ±0.4 kJ/mol)

conformer,shape,energy above the lowest (kJ/mol)
1,C1-S2-C4-C5 164°; S2-C4-C5-O6 -73°; C4-C5-O6-H18 49°; C4-C5-C7-O8 -57°; C5-C7-O8-H20 -163°; hydrogen bond O6-H···O3 1.92 Å; hydrogen bond O8-H···O11 1.95 Å,0.0
2,C1-S2-C4-C5 -172°; S2-C4-C5-O6 81°; C4-C5-O6-H18 159°; C4-C5-C7-O8 -58°; C5-C7-O8-H20 84°; hydrogen bond O6-H···O11 2.06 Å; hydrogen bond O8-H···O3 1.94 Å,4.6
3,C1-S2-C4-C5 164°; S2-C4-C5-O6 -73°; C4-C5-O6-H18 50°; C4-C5-C7-O8 -58°; C5-C7-O8-H20 -75°; hydrogen bond O6-H···O3 1.92 Å; hydrogen bond O11-H···O8 2.12 Å,8.2
4,C1-S2-C4-C5 -173°; S2-C4-C5-O6 72°; C4-C5-O6-H18 -72°; C4-C5-C7-O8 -42°; C5-C7-O8-H20 81°; hydrogen bond O8-H···O3 1.85 Å; hydrogen bond O11-H···O8 1.97 Å,8.7
5,C1-S2-C4-C5 163°; S2-C4-C5-O6 -70°; C4-C5-O6-H18 48°; C4-C5-C7-O8 61°; C5-C7-O8-H20 53°; hydrogen bond O6-H···O3 1.89 Å,8.7